Enthalpies of isomers, computed (isolated molecules, 298.15 K, ±1 kJ/mol)

C9H7ClN4O4

isomer: relative enthalpy (kJ/mol)
- C#C[C@@]1(Cl)C[C@@]2(C(=O)Oc3nnn[nH]3)OC[C@H]2O1: 0.5
- C#C[C@@]1(Cl)C[C@]2(C(=O)Oc3nnn[nH]3)OC[C@@H]2O1: 0.0
- C#C[C@@]1(Cl)C[C@@]2(C(=O)Oc3nnn[nH]3)OC[C@@H]2O1: 174.8
- C#C[C@@]1(Cl)C[C@]2(C(=O)Oc3nnn[nH]3)OC[C@H]2O1: 172.0

C8H10OSi

- C#CCC(=O)/C([SiH3])=C/C=C: 0.0
- C#CCC(=O)/C([SiH3])=C\C=C: 12.0